## Geometry (calculated, gas phase, Å, at the energy minimum)

12
C3H5BrO3
C 0.49 0.51 -0.17
H 0.66 1.38 0.46
H -0.44 -1.34 1.51
H 2.12 -0.61 0.64
Br 1.38 0.86 -1.86
C -0.99 0.37 -0.44
O 0.45 -1.01 1.70
C 1.06 -0.76 0.45
O -1.56 1.53 -0.78
H 0.93 -1.59 -0.24
H -2.50 1.35 -0.93
O -1.60 -0.67 -0.33

Structure: O=C(O)[C@H](Br)CO